Relaxed molecules: computed positions (Å); atoms in the order of the SMILES, hydrogens last

# CP(C)[C@@H]1COC(=O)[C@@H]1C1CCC1

Bonds of each atom but hydrogen, with their lengths:
C1: P2 1.837, H14 1.090, H15 1.092, H16 1.090
P2: C1 1.837, C3 1.837, C4 1.847
C3: P2 1.837, H17 1.090, H18 1.092, H19 1.090
C4: P2 1.847, C5 1.528, C9 1.535, H20 1.095
C5: C4 1.528, O6 1.437, H21 1.086, H22 1.091
O6: C5 1.437, C7 1.357
C7: O6 1.357, O8 1.197, C9 1.521
O8: C7 1.197
C9: C4 1.535, C7 1.521, C10 1.527, H23 1.089
C10: C9 1.527, C11 1.548, C13 1.545, H24 1.092
C11: C10 1.548, C12 1.545, H25 1.088, H26 1.092
C12: C11 1.545, C13 1.545, H27 1.089, H28 1.087
C13: C10 1.545, C12 1.545, H29 1.087, H30 1.089

Double bond: C7=O8

Angles: C1–P2–C3 99°, C1–P2–C4 98°, C3–P2–C4 98°, P2–C4–C5 113°, P2–C4–C9 117°, C5–C4–C9 102°, C4–C5–O6 106°, C5–O6–C7 110°, O6–C7–O8 122°, O6–C7–C9 110°, O8–C7–C9 128°, C4–C9–C7 102°, C4–C9–C10 115°, C7–C9–C10 110°, C9–C10–C11 121°, C9–C10–C13 120°, C11–C10–C13 88°, C10–C11–C12 88°, C11–C12–C13 88°, C10–C13–C12 88°

atom x y z
C1 -1.719 0.386 2.350
P2 -1.572 -0.777 0.936
C3 -3.352 -0.943 0.512
C4 -1.105 0.444 -0.369
C5 -1.105 -0.154 -1.775
O6 -0.229 0.680 -2.550
C7 0.592 1.388 -1.734
O8 1.417 2.141 -2.165
C9 0.308 1.037 -0.282
C10 1.386 0.091 0.243
C11 1.841 -1.139 -0.579
C12 3.266 -0.904 -0.031
C13 2.859 0.555 0.272
H14 -2.180 -0.129 3.193
H15 -2.323 1.260 2.097
H16 -0.729 0.718 2.663
H17 -3.856 -1.496 1.305
H18 -3.837 0.028 0.394
H19 -3.464 -1.513 -0.410
H20 -1.827 1.267 -0.345
H21 -2.080 -0.136 -2.254
H22 -0.714 -1.173 -1.785
H23 0.331 1.955 0.304
H24 1.099 -0.247 1.241
H25 1.353 -2.089 -0.372
H26 1.805 -0.937 -1.652
H27 3.433 -1.470 0.884
H28 4.100 -1.064 -0.710
H29 3.221 1.014 1.189
H30 3.075 1.208 -0.572

# COC(Br)(CC1CCC1)OC

Bonds of each atom but hydrogen, with their lengths:
C1: O2 1.421, H12 1.085, H13 1.090, H14 1.090
O2: C1 1.421, C3 1.365
C3: O2 1.365, Br4 2.092, C5 1.514, O10 1.349
Br4: C3 2.092
C5: C3 1.514, C6 1.516, H15 1.089, H16 1.090
C6: C5 1.516, C7 1.545, C9 1.545, H17 1.093
C7: C6 1.545, C8 1.544, H18 1.090, H19 1.087
C8: C7 1.544, C9 1.545, H20 1.089, H21 1.088
C9: C6 1.545, C8 1.545, H22 1.089, H23 1.090
O10: C3 1.349, C11 1.427
C11: O10 1.427, H24 1.085, H25 1.086, H26 1.090

Angles: C1–O2–C3 117°, O2–C3–Br4 107°, O2–C3–C5 117°, O2–C3–O10 110°, Br4–C3–C5 105°, Br4–C3–O10 108°, C5–C3–O10 110°, C3–C5–C6 112°, C5–C6–C7 120°, C5–C6–C9 117°, C7–C6–C9 88°, C6–C7–C8 88°, C7–C8–C9 88°, C6–C9–C8 88°, C3–O10–C11 116°

atom x y z
C1 -2.289 -1.447 0.682
O2 -0.889 -1.553 0.902
C3 -0.239 -0.431 1.327
Br4 -0.938 0.005 3.250
C5 -0.472 0.832 0.525
C6 -0.062 0.673 -0.926
C7 1.434 0.667 -1.312
C8 1.061 1.480 -2.571
C9 -0.241 1.897 -1.852
O10 1.085 -0.674 1.414
C11 1.462 -1.910 2.019
H12 -2.629 -2.452 0.456
H13 -2.785 -1.078 1.580
H14 -2.508 -0.792 -0.161
H15 0.105 1.625 0.999
H16 -1.523 1.112 0.600
H17 -0.553 -0.197 -1.369
H18 2.009 1.268 -0.607
H19 1.924 -0.295 -1.438
H20 0.852 0.825 -3.415
H21 1.740 2.267 -2.891
H22 -1.157 1.970 -2.436
H23 -0.097 2.822 -1.293
H24 2.537 -1.851 2.154
H25 1.206 -2.748 1.378
H26 0.969 -2.015 2.985

# Cc1ccc([C@@H](C)OS(C)(=O)=O)cc1

Bonds of each atom but hydrogen, with their lengths:
C1: C2 1.502, H15 1.088, H16 1.088, H17 1.091
C2: C1 1.502, C3 1.393, C14 1.397
C3: C2 1.393, C4 1.391, H18 1.082
C4: C3 1.391, C5 1.391, H19 1.082
C5: C4 1.391, C6 1.503, C13 1.395
C6: C5 1.503, C7 1.510, O8 1.464, H20 1.088
C7: C6 1.510, H21 1.088, H22 1.088, H23 1.089
O8: C6 1.464, S9 1.584
S9: O8 1.584, C10 1.759, O11 1.419, O12 1.428
C10: S9 1.759, H24 1.087, H25 1.086, H26 1.086
O11: S9 1.419
O12: S9 1.428
C13: C5 1.395, C14 1.388, H27 1.082
C14: C2 1.397, C13 1.388, H28 1.083

Double bonds: S9=O11, S9=O12
Aromatic bonds: C2:C3, C2:C14, C3:C4, C4:C5, C5:C13, C13:C14

Angles: C1–C2–C3 121°, C1–C2–C14 121°, C3–C2–C14 118°, C2–C3–C4 121°, C3–C4–C5 121°, C4–C5–C6 120°, C4–C5–C13 119°, C6–C5–C13 121°, C5–C6–C7 114°, C5–C6–O8 110°, C7–C6–O8 105°, C6–O8–S9 119°, O8–S9–C10 103°, O8–S9–O11 105°, O8–S9–O12 109°, C10–S9–O11 108°, C10–S9–O12 109°, O11–S9–O12 121°, C5–C13–C14 120°, C2–C14–C13 121°

atom x y z
C1 0.416 -1.199 3.772
C2 0.164 -0.957 2.311
C3 1.021 -1.472 1.341
C4 0.775 -1.266 -0.013
C5 -0.341 -0.547 -0.427
C6 -0.572 -0.292 -1.890
C7 -1.943 -0.693 -2.381
O8 -0.469 1.139 -2.183
S9 0.964 1.813 -2.227
C10 1.189 2.384 -0.579
O11 0.824 2.944 -3.072
O12 1.939 0.807 -2.502
C13 -1.203 -0.026 0.538
C14 -0.950 -0.228 1.888
H15 1.477 -1.334 3.971
H16 0.056 -0.368 4.375
H17 -0.102 -2.099 4.108
H18 1.897 -2.028 1.647
H19 1.466 -1.647 -0.754
H20 0.203 -0.790 -2.469
H21 -2.039 -0.479 -3.443
H22 -2.721 -0.154 -1.845
H23 -2.086 -1.760 -2.216
H24 2.137 2.916 -0.570
H25 1.216 1.534 0.096
H26 0.372 3.057 -0.337
H27 -2.064 0.555 0.236
H28 -1.623 0.189 2.627